Computed positions (Å), relaxed molecules. Atoms in the order of the SMILES, hydrogens last

atom,x (Å),y (Å),z (Å)
C1,4.219,2.343,1.577
C2,3.245,1.197,1.390
C3,1.855,1.651,1.033
O4,1.512,2.812,1.011
N5,0.971,0.572,0.779
C6,0.082,0.794,-0.117
C7,-0.937,-0.179,-0.474
C8,-1.011,-1.430,0.151
C9,-1.995,-2.332,-0.200
C10,-2.938,-2.011,-1.188
N11,-3.889,-2.943,-1.573
C12,-2.866,-0.765,-1.815
C13,-1.875,0.135,-1.459
H14,3.873,3.018,2.358
H15,5.202,1.968,1.853
H16,4.316,2.926,0.663
H17,3.152,0.593,2.295
H18,3.573,0.502,0.614
H19,0.064,1.747,-0.653
H20,-0.283,-1.674,0.910
H21,-2.043,-3.300,0.282
H22,-4.710,-2.568,-2.016
H23,-4.106,-3.648,-0.892
H24,-3.585,-0.508,-2.581
H25,-1.828,1.100,-1.948

Bonds of each atom but hydrogen, with their lengths:
C1: C2 1.516, H14 1.089, H15 1.088, H16 1.088
C2: C1 1.516, C3 1.505, H17 1.092, H18 1.092
C3: C2 1.505, O4 1.211, N5 1.418
O4: C3 1.211
N5: C3 1.418, C6 1.282
C6: N5 1.282, C7 1.453, H19 1.094
C7: C6 1.453, C8 1.400, C13 1.396
C8: C7 1.400, C9 1.380, H20 1.080
C9: C8 1.380, C10 1.403, H21 1.082
C10: C9 1.403, N11 1.386, C12 1.397
N11: C10 1.386, H22 1.005, H23 1.004
C12: C10 1.397, C13 1.385, H24 1.082
C13: C7 1.396, C12 1.385, H25 1.083

Double bonds: C3=O4, N5=C6
Aromatic bonds: C7:C8, C7:C13, C8:C9, C9:C10, C10:C12, C12:C13

SMILES: CCC(=O)/N=C/c1ccc(N)cc1

---

atom,x (Å),y (Å),z (Å)
F1,-4.947,-0.266,-5.723
C2,-4.122,0.616,-5.198
F3,-4.839,1.599,-4.649
F4,-3.399,1.164,-6.176
O5,-3.355,-0.021,-4.294
C6,-2.426,0.768,-3.635
C7,-1.589,0.208,-2.761
C8,-0.604,0.982,-2.042
C9,0.262,0.450,-1.157
C10,1.242,1.244,-0.445
C11,2.126,0.795,0.461
C12,2.284,-0.619,0.932
C13,1.835,-0.795,2.365
C14,0.549,-0.416,2.753
C15,0.123,-0.591,4.062
C16,0.981,-1.144,5.010
C17,2.265,-1.519,4.635
C18,2.687,-1.345,3.320
H19,-2.441,1.821,-3.875
H20,-1.649,-0.859,-2.587
H21,-0.570,2.049,-2.236
H22,0.218,-0.616,-0.966
H23,1.241,2.306,-0.671
H24,2.781,1.520,0.931
H25,1.728,-1.302,0.290
H26,3.335,-0.905,0.858
H27,-0.116,0.029,2.022
H28,-0.876,-0.294,4.347
H29,0.650,-1.278,6.029
H30,2.939,-1.947,5.364
H31,3.688,-1.640,3.032

Bonds of each atom but hydrogen, with their lengths:
F1: C2 1.317
C2: F1 1.317, F3 1.335, F4 1.334, O5 1.346
F3: C2 1.335
F4: C2 1.334
O5: C2 1.346, C6 1.386
C6: O5 1.386, C7 1.333, H19 1.080
C7: C6 1.333, C8 1.444, H20 1.083
C8: C7 1.444, C9 1.348, H21 1.085
C9: C8 1.348, C10 1.448, H22 1.084
C10: C9 1.448, C11 1.343, H23 1.086
C11: C10 1.343, C12 1.499, H24 1.084
C12: C11 1.499, C13 1.512, H25 1.090, H26 1.092
C13: C12 1.512, C14 1.396, C18 1.393
C14: C13 1.396, C15 1.388, H27 1.084
C15: C14 1.388, C16 1.393, H28 1.080
C16: C15 1.393, C17 1.389, H29 1.080
C17: C16 1.389, C18 1.392, H30 1.081
C18: C13 1.393, C17 1.392, H31 1.083

Double bonds: C6=C7, C8=C9, C10=C11
Aromatic bonds: C13:C14, C13:C18, C14:C15, C15:C16, C16:C17, C17:C18

SMILES: FC(F)(F)O/C=C/C=C/C=C\Cc1ccccc1

---

atom,x (Å),y (Å),z (Å)
C1,0.149,-2.577,0.006
C2,1.394,-2.192,0.285
O3,2.012,-1.027,-0.027
C4,1.260,-0.048,-0.751
C5,2.285,0.917,-1.311
C6,0.286,0.642,0.153
C7,-1.003,0.821,-0.131
C8,-1.966,1.535,0.762
N9,-3.077,0.639,1.088
H10,-0.572,-1.961,-0.506
H11,-0.156,-3.562,0.322
H12,2.078,-2.836,0.821
H13,0.727,-0.544,-1.568
H14,3.001,0.386,-1.934
H15,2.823,1.401,-0.496
H16,1.789,1.682,-1.904
H17,0.702,1.032,1.077
H18,-1.420,0.407,-1.044
H19,-1.428,1.917,1.637
H20,-2.383,2.394,0.235
H21,-3.765,1.118,1.651
H22,-2.737,-0.142,1.632

Bonds of each atom but hydrogen, with their lengths:
C1: C2 1.333, H10 1.078, H11 1.078
C2: C1 1.333, O3 1.355, H12 1.082
O3: C2 1.355, C4 1.431
C4: O3 1.431, C5 1.515, C6 1.497, H13 1.094
C5: C4 1.515, H14 1.088, H15 1.090, H16 1.088
C6: C4 1.497, C7 1.332, H17 1.086
C7: C6 1.332, C8 1.495, H18 1.086
C8: C7 1.495, N9 1.464, H19 1.096, H20 1.091
N9: C8 1.464, H21 1.010, H22 1.011

Double bonds: C1=C2, C6=C7

SMILES: C=CO[C@H](C)/C=C/CN

---

atom,x (Å),y (Å),z (Å)
C1,-0.229,-2.064,-3.218
C2,-1.092,-1.495,-2.142
C3,-0.639,-0.787,-1.097
C4,-1.497,-0.243,-0.064
C5,-1.100,0.476,0.999
N6,0.219,0.817,1.283
C7,0.561,1.561,2.386
C8,2.031,1.871,2.515
O9,-0.264,1.958,3.184
H10,0.822,-1.835,-3.044
H11,-0.507,-1.666,-4.195
H12,-0.337,-3.148,-3.276
H13,-2.160,-1.672,-2.220
H14,0.432,-0.617,-1.032
H15,-2.559,-0.430,-0.154
H16,-1.796,0.853,1.731
H17,0.951,0.515,0.668
H18,2.660,1.206,1.927
H19,2.306,1.804,3.564
H20,2.199,2.896,2.187

Bonds of each atom but hydrogen, with their lengths:
C1: C2 1.492, H10 1.090, H11 1.091, H12 1.091
C2: C1 1.492, C3 1.341, H13 1.085
C3: C2 1.341, C4 1.449, H14 1.086
C4: C3 1.449, C5 1.343, H15 1.082
C5: C4 1.343, N6 1.392, H16 1.078
N6: C5 1.392, C7 1.374, H17 1.003
C7: N6 1.374, C8 1.508, O9 1.215
C8: C7 1.508, H18 1.088, H19 1.087, H20 1.089
O9: C7 1.215

Double bonds: C2=C3, C4=C5, C7=O9

SMILES: C/C=C/C=C\NC(C)=O